# Calculated tautomeric equilibria (isolated molecules, 298.15 K, ±2 kJ/mol)

tautomer A,tautomer B,ΔH (A to B) (kJ/mol),ΔG (A to B) (kJ/mol)
C=C(C)C1=CC(=C(O)OC)C=CN1,COC(=O)c1ccnc(C(C)C)c1,-198.0,-195.0
C=C(C)C1=CC(C(=O)OC)C=CN1,COC(=O)c1ccnc(C(C)C)c1,-127.8,-126.5
COC(=O)C1=CC(=C(C)C)NC=C1,COC(=O)c1ccnc(C(C)C)c1,-86.8,-82.0
COC(=O)c1ccnc(C(=N)O)c1,COC(=O)c1ccnc(C(N)=O)c1,-49.0,-51.4